Acidities, calculated (gas phase, 298.15 K, machine-learned potential, ±0.5 kcal/mol)

**CN(C)c1cccc(C=CCC(=O)O)c1**

{"ion_formed": "CN(C)c1cccc(C=CCC(=O)[O-])c1", "atom": "O", "deprotonation_enthalpy_kcal_per_mol": 337.1}
{"ion_formed": "CN(C)c1cccc(C=C[CH-]C(=O)O)c1", "atom": "C", "deprotonation_enthalpy_kcal_per_mol": 345.7}

**Cc1cccc(C=CCCO)c1**

{"ion_formed": "Cc1cccc(C=CCC[O-])c1", "atom": "O", "deprotonation_enthalpy_kcal_per_mol": 371.6}

**NC(=O)c1ccc(C=O)cn1**

{"ion_formed": "[NH-]C(=O)c1ccc(C=O)cn1", "atom": "N", "deprotonation_enthalpy_kcal_per_mol": 354.7}

**C=COC(=O)CCF**

{"ion_formed": "C=COC(=O)[CH-]CF", "atom": "C", "deprotonation_enthalpy_kcal_per_mol": 351.4}

**CS(=O)(=O)COCOCC1CC1**

{"ion_formed": "[CH2-]S(=O)(=O)COCOCC1CC1", "atom": "C", "deprotonation_enthalpy_kcal_per_mol": 361.6}
{"ion_formed": "CS(=O)(=O)[CH-]OCOCC1CC1", "atom": "C", "deprotonation_enthalpy_kcal_per_mol": 366.8}

**C#CC(N)C(=O)NCCN**

{"ion_formed": "C#CC(N)C(=O)[N-]CCN", "atom": "N", "deprotonation_enthalpy_kcal_per_mol": 349.7}
{"ion_formed": "C#C[C-](N)C(=O)NCCN", "atom": "C", "deprotonation_enthalpy_kcal_per_mol": 353.6}
{"ion_formed": "[C-]#CC(N)C(=O)NCCN", "atom": "C", "deprotonation_enthalpy_kcal_per_mol": 361.6}
{"ion_formed": "C#CC([NH-])C(=O)NCCN", "atom": "N", "deprotonation_enthalpy_kcal_per_mol": 369.7}

**OCc1ccc2c(C3CC3)c[nH]c2c1**

{"ion_formed": "OCc1ccc2c(C3CC3)c[n-]c2c1", "atom": "N", "deprotonation_enthalpy_kcal_per_mol": 344.8}
{"ion_formed": "[O-]Cc1ccc2c(C3CC3)c[nH]c2c1", "atom": "O", "deprotonation_enthalpy_kcal_per_mol": 369.6}

**O=C(S)COC(F)(F)F**

{"ion_formed": "O=C([S-])COC(F)(F)F", "atom": "S", "deprotonation_enthalpy_kcal_per_mol": 324.1}
{"ion_formed": "O=C(S)[CH-]OC(F)(F)F", "atom": "C", "deprotonation_enthalpy_kcal_per_mol": 346.8}

**CN(C)c1ccc(CC#N)o1**

{"ion_formed": "CN(C)c1ccc([CH-]C#N)o1", "atom": "C", "deprotonation_enthalpy_kcal_per_mol": 354.9}

**O=C(O)CC(=O)NCc1ccccc1**

{"ion_formed": "O=C([O-])CC(=O)NCc1ccccc1", "atom": "O", "deprotonation_enthalpy_kcal_per_mol": 329.3}
{"ion_formed": "O=C(O)CC(=O)[N-]Cc1ccccc1", "atom": "N", "deprotonation_enthalpy_kcal_per_mol": 335.5}
{"ion_formed": "O=C(O)[CH-]C(=O)NCc1ccccc1", "atom": "C", "deprotonation_enthalpy_kcal_per_mol": 339.4}